# Computed conformers of CCC[N@]1[C@@H](N(C)C)[C@]1(C)C(=O)OC (gas phase, atoms numbered as in the SMILES, hydrogens last, ±0.004 eV)

conformer: shape | relative energy (eV)
- 1: C1-C2-C3-N4 179°; C2-C3-N4-C5 149°; N4-C5-N6-C7 164°; C5-C9-C11-O12 -15°; C9-C11-O13-C14 180° | 0.000
- 2: C1-C2-C3-N4 60°; C2-C3-N4-C5 150°; N4-C5-N6-C7 -74°; C5-C9-C11-O12 -14°; C9-C11-O13-C14 180° | 0.004
- 3: C1-C2-C3-N4 -177°; C2-C3-N4-C5 -91°; N4-C5-N6-C7 -74°; C5-C9-C11-O12 -13°; C9-C11-O13-C14 -180° | 0.021
- 4: C1-C2-C3-N4 -177°; C2-C3-N4-C5 -92°; N4-C5-N6-C7 -75°; C5-C9-C11-O12 180°; C9-C11-O13-C14 -178° | 0.074